Geometry (computed, gas phase, Å, at the energy minimum)

42
C14H22FNO2S2
C 0.42 4.11 -0.85
N -2.84 -3.74 0.33
H -0.66 4.10 -0.79
F 3.25 4.48 -0.52
O 0.85 2.76 -1.10
H 1.26 5.59 0.53
C -1.72 -3.51 -0.57
H 0.73 0.30 -0.82
C -3.49 -2.48 0.68
C -0.66 -2.50 -0.09
C 1.83 -2.19 -0.80
H -2.50 -4.18 1.18
H -0.25 -0.39 1.98
H -1.06 0.81 1.00
H 2.94 3.63 1.28
C -1.35 -1.18 0.30
H 0.08 -1.49 -1.85
H -1.75 -0.76 -0.64
C -2.53 -1.45 1.23
S 2.11 -1.07 0.59
S 3.29 1.63 -1.25
H -2.14 -1.80 2.19
H -0.17 -2.91 0.80
C 0.85 0.20 0.26
H 0.73 4.74 -1.68
O 1.49 1.76 1.95
H 3.57 2.72 -1.98
H -2.13 -3.15 -1.52
C 0.37 -2.34 -1.22
C 2.42 3.78 0.35
H 2.43 -1.87 -1.65
C -0.47 -0.11 0.95
H -3.06 -0.51 1.43
H 0.32 -3.21 -1.88
H -4.29 -2.69 1.39
C 1.10 4.52 0.45
H -1.24 -4.46 -0.78
H -3.97 -2.10 -0.23
C 1.99 2.45 -0.29
H 2.22 -3.14 -0.45
H 0.55 4.16 1.31
C 1.47 1.48 0.78
SMILES: O=C([C@@H]1C[C@@H]2CCNC[C@H]2CCS1)[C@@]1(S)OCC[C@@H]1F

46
C16H23N3OS3
H 1.49 0.49 -2.38
C -0.09 -2.16 0.59
O -1.50 0.30 -1.86
S 2.32 2.21 1.96
C -1.50 -2.43 -2.11
H -1.56 3.85 2.10
C 0.59 2.75 -0.28
H 2.69 2.41 -0.31
H -1.99 -1.94 -2.95
C 1.83 2.01 0.23
C 0.91 1.53 2.86
H 0.81 3.82 -0.39
H -1.86 -4.33 -3.11
C 0.82 0.74 -1.55
H -0.55 -2.50 4.03
H -2.18 -2.40 -1.27
N -1.44 -1.54 2.38
H -1.50 3.00 -0.03
H -1.00 -4.47 -1.58
S 0.67 -2.93 1.94
H -0.91 1.55 0.74
H 0.97 0.06 0.52
C -0.55 -2.28 2.97
H -0.48 2.25 -1.97
H 0.34 -1.42 -3.90
H -1.85 -0.88 0.41
C -0.24 2.51 3.10
N 0.52 -2.20 -0.65
C -0.19 -1.69 -1.82
N 0.46 2.16 -1.62
H -1.11 1.92 3.41
C -1.12 -3.86 -2.47
C -0.60 3.37 1.90
H 1.00 -3.06 -0.86
C -0.39 -0.16 -1.71
C -1.19 -1.47 1.03
H 1.32 1.18 3.80
H 1.73 -1.77 -2.86
H 2.51 0.01 -0.33
H 0.55 0.64 2.33
C 1.59 0.57 -0.22
S 0.49 -3.78 -3.34
C 0.68 -1.99 -3.04
H 0.02 3.16 3.94
C -0.67 2.61 0.57
H 0.13 4.18 1.80
SMILES: O=C([C@@H]1C[C@@H]2SCCCC[C@@H]2N1)[C@@]1(Nc2cncs2)CCSC1

46
C16H23N3OS3
H 3.03 3.35 1.84
H 2.02 5.45 -0.10
S -0.43 -4.34 2.00
H 1.21 3.64 -1.39
C 3.89 3.09 -0.09
N -0.44 1.59 -0.35
H -2.55 -2.10 2.32
O -1.62 0.07 1.58
C -3.24 -2.99 -3.52
C 0.82 2.19 0.11
H -0.41 -3.57 -0.50
C -0.29 0.14 -0.40
C 1.83 4.54 0.49
N -0.85 -2.66 -0.59
H -0.09 4.06 -0.32
H -3.27 -2.44 0.75
C 0.91 3.64 -0.34
H -3.09 -0.90 -1.10
H -0.02 -2.02 2.59
C -2.40 -2.62 1.37
C -1.12 -2.10 0.73
H -1.20 1.83 0.28
N -3.65 -1.95 -2.86
H 0.94 2.12 1.20
H -0.64 -0.25 -1.35
H 1.50 -0.40 0.75
H 1.58 -0.90 -0.94
H -2.43 -4.69 0.71
H -3.69 -3.35 -4.43
C -1.84 -2.63 -1.56
H -2.80 -4.48 2.43
S -1.87 -3.80 -2.83
S 3.53 1.32 0.04
C -0.01 -2.60 1.67
C 3.17 3.95 0.94
C -2.86 -1.74 -1.75
C 1.23 -0.12 -0.27
C -1.07 -0.56 0.71
H 3.82 4.78 1.22
H 1.82 1.45 -1.63
C 1.83 1.25 -0.55
H 1.30 4.87 1.38
H 4.97 3.13 0.06
H 3.70 3.42 -1.11
H 0.97 -2.55 1.21
C -2.20 -4.11 1.61
SMILES: O=C([C@@H]1C[C@@H]2SCCCC[C@H]2N1)[C@]1(Nc2cncs2)CCSC1

41
C14H21BrF3NO
H 1.48 -1.47 2.77
N 0.88 0.36 -2.04
H -0.70 1.72 -1.74
H -0.19 1.00 -3.75
C -1.35 -1.00 -0.76
H -2.17 -1.33 -0.12
C -0.80 -1.01 -3.25
C 0.26 0.09 -3.33
C 2.25 0.78 -2.08
H -1.55 0.88 0.27
C -0.50 -0.75 2.22
H -0.30 -1.96 -3.07
H 2.86 0.02 -2.57
H -2.64 -1.58 -2.36
Br -2.33 -1.43 4.95
H -0.61 -1.80 -0.76
H -2.22 0.54 2.79
C -0.99 -0.07 4.50
H -0.63 1.31 2.93
F 1.82 3.11 -2.36
C 0.47 -1.46 3.18
H 1.12 0.14 4.49
H 0.63 1.86 -0.60
F 3.84 2.42 -2.64
H 1.04 -0.23 -4.03
H -2.37 0.14 -2.30
C 2.56 2.08 -2.81
C 0.02 1.14 -1.15
C 0.17 -0.10 1.02
C 0.40 -0.69 4.50
H 0.14 -2.49 3.33
H -1.27 -1.44 1.87
C -1.87 -0.83 -2.19
H -1.27 -1.08 -4.24
H 0.59 -1.30 5.38
F 2.34 2.00 -4.13
O 1.35 0.15 1.02
H -1.14 0.71 5.23
C -1.18 0.37 3.06
C -0.73 0.28 -0.15
H 2.62 0.89 -1.06
SMILES: O=C([C@@H]1CCCCN(CC(F)(F)F)C1)[C@H]1CC[C@H](Br)C1

41
C14H21BrF3NO
H -3.40 -1.77 -2.71
C -0.17 -1.00 -1.82
C -0.13 -0.15 -0.54
H -4.11 -0.39 1.44
C -2.70 -1.15 -2.15
C -3.14 0.11 1.37
H -3.31 1.19 1.44
H -0.16 -0.33 -2.68
H -1.47 -2.56 -1.06
H 4.10 0.59 -1.51
C 4.48 1.24 0.55
C 2.38 0.25 -0.17
H 2.45 -0.80 -0.46
H 3.95 1.28 2.67
F -2.27 -1.63 2.71
H -1.73 1.18 -1.16
C 3.50 1.39 1.69
C -3.40 -0.71 -0.87
C 3.59 1.06 -0.67
N -2.47 -0.30 0.17
C -1.39 -1.92 -1.94
C -1.42 0.62 -0.28
C 1.05 0.79 -0.65
O 0.92 1.93 -1.07
H 5.20 2.04 0.46
H -3.97 -1.55 -0.47
H -1.22 -2.57 -2.80
Br 5.58 -0.37 0.83
C 2.42 0.35 1.39
H -4.11 0.08 -1.12
H 3.24 2.04 -0.98
H 2.71 -0.62 1.81
F -3.03 0.12 3.71
H -2.49 -0.28 -2.78
H 1.46 0.62 1.82
H 0.04 -0.81 0.31
F -1.15 0.20 2.66
C -2.39 -0.31 2.61
H 0.74 -1.60 -1.87
H 3.07 2.40 1.62
H -1.24 1.35 0.50
SMILES: O=C([C@@H]1CC[C@@H](Br)C1)[C@@H]1CCCCN(CC(F)(F)F)C1

42
C13H18ClFN6O3
H -2.68 -3.04 -4.10
C -1.82 0.93 -1.99
C 0.36 0.29 1.23
O 5.98 -2.64 0.07
H -4.44 -1.20 -2.00
H 0.64 0.41 -0.90
H -1.22 -0.81 2.21
Cl -3.43 2.98 1.37
N -2.75 -1.42 -3.19
C -1.38 1.04 -0.51
N 3.72 -1.27 0.71
H 4.58 1.41 -0.94
C -0.67 0.12 2.34
H -1.13 2.08 -0.27
C -2.86 1.29 1.60
C -1.61 1.33 2.48
C 4.64 -0.64 0.01
H 0.81 1.29 1.30
H 5.25 -2.82 0.67
C -3.50 -0.80 -2.37
N -3.76 0.77 -0.66
C -2.63 0.61 0.26
F -0.52 -1.16 -0.43
C -0.17 0.18 -0.20
H -1.05 2.24 2.24
H -2.55 -0.46 0.47
O 1.39 -1.72 2.08
N 2.89 0.73 0.09
C 5.98 -1.26 -0.22
H -3.68 0.79 2.10
H -1.23 0.21 -2.54
N -3.22 0.49 -1.95
H -4.03 1.75 -0.67
H 6.72 -0.74 0.40
C 4.12 0.62 -0.37
H -1.93 1.43 3.51
H -1.75 1.90 -2.48
N 2.68 -0.42 0.73
O -3.34 -2.66 -3.52
H -0.13 0.01 3.28
H 6.27 -1.13 -1.26
C 1.47 -0.73 1.42
SMILES: O=C([C@@H]1CC[C@@H](Cl)[C@H]2NN(/C=N/O)C[C@@H]2[C@@H]1F)n1ncc(CO)n1